Distorted molecules, calculated positions (Å) and forces (meV/Å, ±9). Atoms in the order of the SMILES, hydrogens last

C[Si](C)(C)[C@H]1CCC=C[C@H]1C(F)F

Energy above the relaxed shape: 412 meV

31
positions, forces
C -2.082 0.606 1.566 367 833 -277
Si -1.284 0.944 -0.108 516 648 781
C -2.389 0.562 -1.536 -67 642 556
C -0.852 2.791 -0.166 -744 -139 1231
C 0.408 0.127 -0.262 21 -1888 -343
C 1.326 0.302 0.925 -155 335 1349
C 2.799 0.020 0.590 -733 1643 24
C 2.970 -1.195 -0.198 -2567 -1926 -1697
C 1.950 -1.893 -0.821 307 3853 2214
C 0.500 -1.372 -0.748 328 -211 150
C -0.270 -2.354 0.118 -791 896 -579
F -0.098 -3.610 -0.336 111 -289 145
F -1.643 -2.109 -0.007 880 -124 338
H -1.396 0.865 2.383 -126 50 -179
H -2.361 -0.413 1.688 -273 -858 56
H -2.979 1.221 1.664 38 -6 80
H -2.706 -0.451 -1.481 -297 -869 -192
H -3.262 1.205 -1.477 -233 83 5
H -1.907 0.773 -2.468 320 -31 -618
H -1.799 3.361 -0.113 433 -103 31
H -0.203 3.127 0.674 -444 -256 -555
H -0.382 3.037 -1.089 458 248 -764
H 0.865 0.662 -1.072 279 535 -695
H 1.017 -0.389 1.746 140 455 -440
H 1.196 1.336 1.332 334 -757 -186
H 3.184 0.907 0.044 -12 -481 82
H 3.373 -0.017 1.500 298 -114 419
H 3.925 -1.599 -0.341 1433 -345 -36
H 2.147 -2.731 -1.389 369 -1615 -948
H 0.041 -1.471 -1.734 41 83 -114
H 0.010 -2.276 1.164 -231 -289 164

C=CC[C@H]1C=CCC[C@@H]1C(F)F

Energy above the relaxed shape: 1896 meV

26
positions, forces
C -1.186 -1.768 2.760 -265 -158 837
C -0.053 -1.157 2.421 1339 1750 1999
C 0.666 -1.252 1.135 419 -1446 -1256
C 0.894 0.059 0.377 -2677 -893 -1217
C 1.707 -0.163 -0.905 3470 -39 6979
C 1.310 -0.020 -2.076 -5641 1590 -4024
C -0.155 0.331 -2.486 1113 -4763 4424
C -1.032 0.099 -1.205 -3347 584 -1422
C -0.505 0.735 0.088 1281 -1652 -2001
C -0.348 2.189 -0.141 4647 -1028 184
F -0.004 2.785 1.007 1036 590 1938
F -1.423 2.748 -0.458 -4632 2078 -2138
H -1.667 -1.699 3.790 743 -53 -1735
H -1.591 -2.417 1.989 -453 -75 347
H 0.488 -0.470 3.163 -1018 -982 -847
H 1.679 -1.672 1.242 -192 -4 511
H 0.169 -2.017 0.512 -30 473 -56
H 1.344 0.680 1.071 1565 1410 1056
H 2.818 -0.318 -0.723 -1452 -126 -168
H 1.877 -0.108 -2.890 2720 -477 -2798
H -0.248 1.241 -2.864 -280 4090 -1516
H -0.486 -0.381 -3.206 -164 -505 -743
H -2.129 0.506 -1.459 2228 -495 658
H -1.287 -0.976 -1.052 793 590 -97
H -1.224 0.557 0.863 -143 40 627
H 0.496 2.456 -0.859 -1060 -502 460

CC[C@H]1COC(=O)[C@H]1F

Energy above the relaxed shape: 459 meV

18
positions, forces
C 0.908 -1.691 1.225 122 -2977 2030
C -0.163 -0.697 1.172 -1385 2388 1229
C -0.364 -0.127 -0.223 -1646 -410 -85
C -1.483 0.996 -0.318 232 -2383 -379
O -1.178 1.672 -1.521 -577 587 -20
C 0.113 1.513 -1.879 -1456 -2444 3906
O 0.575 2.003 -2.800 2143 2220 -4164
C 0.799 0.589 -0.845 -438 -134 -462
F 1.376 1.425 0.080 409 274 386
H 1.870 -1.332 0.981 965 601 -494
H 0.673 -2.557 0.585 193 256 89
H 1.026 -2.131 2.286 -275 672 -1516
H -1.139 -1.098 1.581 988 316 -622
H 0.093 0.178 1.853 -296 -987 -697
H -0.681 -0.978 -0.888 365 853 281
H -2.490 0.541 -0.416 642 434 102
H -1.434 1.635 0.538 8 624 405
H 1.563 -0.039 -1.296 7 111 13

C=C[C@H](CCl)OC/C=C/COC

Energy above the relaxed shape: 435 meV

27
positions, forces
C -2.486 1.934 -0.114 178 -16 -729
C -2.073 1.588 -1.343 378 68 1458
C -0.651 1.214 -1.631 -267 200 -667
C -0.039 2.119 -2.692 -225 204 -1086
Cl 0.130 3.810 -2.064 -47 -633 -290
O -0.596 -0.076 -2.220 466 369 -243
C -0.882 -1.112 -1.319 782 -233 979
C 0.162 -1.307 -0.200 -1605 934 -2827
C -0.193 -1.177 1.044 2554 -779 2111
C 0.827 -1.377 2.168 -278 3231 -1194
O 2.113 -1.605 1.681 -265 -425 -272
C 3.029 -1.741 2.737 1027 730 -1331
H -1.788 1.991 0.707 101 -16 106
H -3.503 2.223 0.078 -203 -23 45
H -2.759 1.515 -2.154 -377 29 -552
H -0.041 1.243 -0.732 33 86 215
H -0.688 2.146 -3.629 821 50 1319
H 0.963 1.753 -2.971 -485 277 204
H -0.881 -1.988 -1.921 -169 -780 -517
H -1.868 -0.965 -0.899 -342 -57 309
H 1.159 -1.433 -0.551 660 -304 175
H -1.168 -0.974 1.363 -1421 268 245
H 0.841 -0.417 2.768 -91 -775 -287
H 0.513 -2.132 2.798 -665 -1838 1475
H 3.093 -0.803 3.282 177 144 218
H 3.986 -1.973 2.245 -236 221 415
H 2.800 -2.528 3.406 -505 -931 719